## Computed bond dissociation enthalpies (gas phase, 298.15 K, some bonds left out, ±0.02 eV)

### COC1C=CC=CC=C1

bond	radicals formed	bond dissociation enthalpy (eV)
C-O	methoxy radical, C[O] + [CH]1C=CC=CC=C1	2.638
C-H	CO[C]1C=CC=CC=C1 + hydrogen atom, [H]	3.018
C-O	methyl radical, [CH3] + [O]C1C=CC=CC=C1	3.675
C-H	[CH2]OC1C=CC=CC=C1 + hydrogen atom, [H]	4.159
C-H	COC1C=[C]C=CC=C1 + hydrogen atom, [H]	4.673
C-H	COC1C=C[C]=CC=C1 + hydrogen atom, [H]	4.688
C-H	COC1[C]=CC=CC=C1 + hydrogen atom, [H]	4.822

### ClC1C=CC=CC=C1

bond	radicals formed	bond dissociation enthalpy (eV)
C-Cl	chlorine atom, [Cl] + [CH]1C=CC=CC=C1	2.505
C-H	Cl[C]1C=CC=CC=C1 + hydrogen atom, [H]	3.160
C-H	ClC1C=[C]C=CC=C1 + hydrogen atom, [H]	4.664
C-H	ClC1C=C[C]=CC=C1 + hydrogen atom, [H]	4.729
C-H	ClC1[C]=CC=CC=C1 + hydrogen atom, [H]	4.738

### FC1C=CC=CC=C1

bond	radicals formed	bond dissociation enthalpy (eV)
C-H	F[C]1C=CC=CC=C1 + hydrogen atom, [H]	3.116
C-F	fluorine atom, [F] + [CH]1C=CC=CC=C1	3.817
C-H	FC1C=[C]C=CC=C1 + hydrogen atom, [H]	4.675
C-H	FC1C=C[C]=CC=C1 + hydrogen atom, [H]	4.698
C-H	FC1[C]=CC=CC=C1 + hydrogen atom, [H]	4.839

### NC1C=CC=CC=C1

bond	radicals formed	bond dissociation enthalpy (eV)
C-N	amino radical, [NH2] + [CH]1C=CC=CC=C1	2.647
C-H	N[C]1C=CC=CC=C1 + hydrogen atom, [H]	2.886
N-H	[NH]C1C=CC=CC=C1 + hydrogen atom, [H]	4.386
C-H	NC1C=[C]C=CC=C1 + hydrogen atom, [H]	4.661
C-H	NC1C=C[C]=CC=C1 + hydrogen atom, [H]	4.688
C-H	NC1[C]=CC=CC=C1 + hydrogen atom, [H]	4.795

### O=CC1C=CC=CC=C1

bond	radicals formed	bond dissociation enthalpy (eV)
C-C	formyl radical, [CH]=O + [CH]1C=CC=CC=C1	2.468
C-H	O=C[C]1C=CC=CC=C1 + hydrogen atom, [H]	2.870
C-H	O=[C]C1C=CC=CC=C1 + hydrogen atom, [H]	3.902
C-H	O=CC1C=[C]C=CC=C1 + hydrogen atom, [H]	4.658
C-H	O=CC1C=C[C]=CC=C1 + hydrogen atom, [H]	4.701
C-H	O=CC1[C]=CC=CC=C1 + hydrogen atom, [H]	4.760

### OC1C=CC=CC=C1

bond	radicals formed	bond dissociation enthalpy (eV)
C-H	O[C]1C=CC=CC=C1 + hydrogen atom, [H]	2.953
C-O	hydroxyl radical, [OH] + [CH]1C=CC=CC=C1	3.014
O-H	[O]C1C=CC=CC=C1 + hydrogen atom, [H]	4.610
C-H	OC1C=[C]C=CC=C1 + hydrogen atom, [H]	4.670
C-H	OC1C=C[C]=CC=C1 + hydrogen atom, [H]	4.688
C-H	OC1[C]=CC=CC=C1 + hydrogen atom, [H]	4.761

### BrN1C=CC=CC1

bond	radicals formed	bond dissociation enthalpy (eV)
Br-N	bromine atom, [Br] + C1=CC[N]C=C1	1.061
C-H	BrN1[C]=CC=CC1 + hydrogen atom, [H]	4.662
C-H	BrN1C=C[C]=CC1 + hydrogen atom, [H]	4.853
C-H	BrN1C=CC=[C]C1 + hydrogen atom, [H]	4.865
C-H	BrN1C=[C]C=CC1 + hydrogen atom, [H]	4.972

### C#CCN1C=CC=CC1

bond	radicals formed	bond dissociation enthalpy (eV)
C-N	C#C[CH2] + C1=CC[N]C=C1	2.119
C-H	C#CCN1[CH]C=CC=C1 + hydrogen atom, [H]	3.006
C-H	C#C[CH]N1C=CC=CC1 + hydrogen atom, [H]	3.412
C-H	C#CCN1[C]=CC=CC1 + hydrogen atom, [H]	4.718
C-H	C#CCN1C=C[C]=CC1 + hydrogen atom, [H]	4.828
C-H	C#CCN1C=CC=[C]C1 + hydrogen atom, [H]	4.866
C-C	[C]#C + [CH2]N1C=CC=CC1	4.903
C-H	C#CCN1C=[C]C=CC1 + hydrogen atom, [H]	5.012
C-H	[C]#CCN1C=CC=CC1 + hydrogen atom, [H]	5.734